Computed conformers (gas phase, atoms numbered as in the SMILES, hydrogens last, from a machine-learned potential, ±0.004 eV)

**C=C[C@@H]1CC[C@@H](C(C)=O)[C@@H](O)N1**

conformer	shape	relative energy (eV)
1	C1-C2-C3-C4 -119°; C5-C6-C7-C8 -68°; C6-C10-O11-H26 -60°; C2 on C3 equatorial; C7 on C6 equatorial; O11 on C10 axial; hydrogen bond O11-H···O9 2.00 Å	0.000
2	C1-C2-C3-C4 112°; C5-C6-C7-C8 -70°; C6-C10-O11-H26 -60°; C2 on C3 equatorial; C7 on C6 equatorial; O11 on C10 axial; hydrogen bond O11-H···O9 2.00 Å	0.018
3	C1-C2-C3-C4 -6°; C5-C6-C7-C8 -79°; C6-C10-O11-H26 -55°; C2 on C3 equatorial; C7 on C6 equatorial; O11 on C10 axial; hydrogen bond O11-H···O9 1.96 Å	0.073
4	C1-C2-C3-C4 -119°; C5-C6-C7-C8 178°; C6-C10-O11-H26 48°; C2 on C3 equatorial; C7 on C6 equatorial; O11 on C10 axial	0.108
5	C1-C2-C3-C4 -118°; C5-C6-C7-C8 20°; C6-C10-O11-H26 -168°; C2 on C3 equatorial; C7 on C6 equatorial; O11 on C10 axial	0.133

**C=C[C@@H]1CC[C@@H](C(C)=O)[C@H](O)N1**

conformer	shape	relative energy (eV)
1	C1-C2-C3-C4 131°; C5-C6-C7-C8 -136°; C6-C10-O11-H26 -175°; C2 on C3 equatorial; C7 on C6 equatorial; O11 on C10 equatorial	0.000
2	C1-C2-C3-C4 -119°; C5-C6-C7-C8 -135°; C6-C10-O11-H26 -76°; C2 on C3 equatorial; C7 on C6 equatorial; O11 on C10 equatorial	0.005
3	C1-C2-C3-C4 112°; C5-C6-C7-C8 89°; C6-C10-O11-H26 -66°; C2 on C3 equatorial; C7 on C6 equatorial; O11 on C10 equatorial	0.047
4	C1-C2-C3-C4 -3°; C5-C6-C7-C8 86°; C6-C10-O11-H26 -170°; C2 on C3 equatorial; C7 on C6 equatorial; O11 on C10 equatorial	0.075
5	C1-C2-C3-C4 -118°; C5-C6-C7-C8 -131°; C6-C10-O11-H26 159°; C2 on C3 equatorial; C7 on C6 equatorial; O11 on C10 equatorial	0.094